## Enthalpies of isomers (calculated, isolated molecules, 298.15 K, machine-learned potential, ±0.3 kcal/mol)

### C4H8N2O3S

| isomer | relative enthalpy (kcal/mol) |
| --- | --- |
| C[S@@](=O)NC(=O)N[C@@H]1CO1 | 0.0 |
| C[S@@](=O)NC(=O)N[C@H]1CO1 | 0.9 |

### C16H11N7O

| isomer | relative enthalpy (kcal/mol) |
| --- | --- |
| C=Cn1ccc(C(=O)c2ncn(C#C/N=N/c3ccccc3)n2)n1 | 0.0 |
| C=Cn1ccc(C(=O)c2ncn(C#C/N=N\c3ccccc3)n2)n1 | 5.5 |